Geometry (calculated, isolated molecules, Å, at the energy minimum)

35
C12H14N6O2S
H 0.5512 -0.4044 2.1789
N 1.5995 -3.2142 1.3651
O -2.4004 -1.2916 1.0111
H 3.1760 -1.1921 -1.3956
N 1.7536 -1.1259 -0.0115
H 1.9005 1.5162 0.7544
C -0.4838 -0.6960 2.3285
H 0.3532 -0.0971 -3.8253
C -1.0218 1.9558 -0.9195
H 0.9156 3.3153 2.1351
C -1.0931 -1.0215 0.9972
N -2.7870 -1.5719 -0.3310
H -1.0094 0.1760 2.7204
H 0.0030 -2.5599 2.9870
H 0.1790 -1.6851 -4.6030
C 0.3715 2.9357 1.2821
H 3.1139 0.1875 -0.5285
S 0.9326 -1.9531 -2.4101
H -1.4975 -2.0813 3.4342
C 0.9317 1.9251 0.5056
C 0.6495 -0.8765 -0.9599
N -1.7669 -1.4739 -1.0499
C -0.8785 3.4539 0.9642
H -2.5437 3.3651 -0.3907
C -0.6647 -1.1410 -0.2921
C 1.6971 -2.2695 0.6976
C -1.5722 2.9649 -0.1391
H -1.5464 1.5551 -1.7756
H -1.0653 -1.1310 -3.4609
C 0.2249 1.4418 -0.5870
H -1.3094 4.2366 1.5712
N 3.0668 -0.8203 -0.4542
C -0.0059 -1.1125 -3.6965
N -0.5449 -1.7693 3.3047
O 0.7712 0.4588 -1.4069
SMILES: CS[C@@](Oc1ccccc1)(c1nnoc1CN)N(N)C#N

17
C6H7BrO3
Br -1.5883 -4.5644 -0.9106
C -0.4884 0.3691 0.8740
C -0.9782 -1.9304 -0.0904
C -1.0876 -2.7742 -1.1139
H -1.1750 -2.2450 0.9253
O -0.3219 -0.1106 -1.4575
H -0.4203 2.1893 -0.2915
H 0.0198 2.4018 1.3950
C -0.5660 -0.5241 -0.3430
O 2.2533 0.6568 0.4096
H -1.4992 0.4697 1.2774
C 1.5563 1.6134 0.1937
H 2.9586 2.5932 -0.5452
H -0.8889 -2.4733 -2.1314
O 2.0212 2.7432 -0.3700
H 0.1065 -0.1384 1.6346
C 0.0980 1.7239 0.5439
SMILES: O=C(O)CCC(=O)/C=C/Br

17
C6H7BrO3
C 1.1328 0.9468 0.8055
H -0.7889 0.0034 1.0776
H -1.3021 -1.2229 -2.4771
O 3.2201 -0.0633 1.2529
O 0.7707 -0.2321 -1.6084
Br -3.5319 0.3305 0.2482
C -0.2739 0.6245 0.3455
H -0.8655 1.5357 0.2414
O 1.4175 -1.3903 1.3167
C -0.2633 -0.0936 -0.9830
C -1.5024 -0.6560 -1.5755
C -2.7857 -0.5743 -1.2178
H 3.6292 -0.9073 1.4806
H 1.6870 1.5013 0.0519
C 1.9005 -0.3029 1.1373
H -3.5509 -1.0585 -1.8040
H 1.1067 1.5590 1.7082
SMILES: O=C(O)CCC(=O)/C=C\Br

25
C9H12N2O2
H 3.2991 -0.1080 -0.6804
C 1.2630 0.1911 -0.3097
N 1.0400 -1.0019 -0.8675
O -2.8414 -1.0080 1.7325
C -0.9330 0.5688 0.1685
H 4.1446 1.2582 1.2294
H -5.1936 -0.9960 -0.2194
O -2.5555 -1.1177 -0.5071
C 2.6839 0.6843 -0.2551
C -3.2781 -1.2618 0.6480
H 2.2066 2.7432 -0.6928
H 3.0016 0.0362 1.7953
H 2.5559 1.7767 -2.1315
H 2.4827 1.7160 1.6290
C -1.2543 -0.6611 -0.3852
C -4.6516 -1.7625 0.3312
C 3.1043 0.9367 1.1904
C 2.8380 1.9510 -1.0935
C -0.2258 -1.4228 -0.8997
H 3.8733 2.2901 -1.0733
H -5.1710 -1.9917 1.2541
H -0.4267 -2.3857 -1.3517
H -4.5888 -2.6434 -0.3027
H -1.6965 1.2118 0.5858
N 0.3232 0.9968 0.2053
SMILES: CC(=O)Oc1cnc(C(C)C)nc1

27
C8H8F7NO3
F -0.1416 1.0798 -1.7775
C -0.0085 -1.0461 -0.7982
H -2.1436 -2.2501 -2.8435
F -0.5311 3.2448 -0.2588
H -1.7374 -1.4389 1.3279
F 0.7069 2.7617 1.4329
F 3.6130 1.0840 -0.7712
F 2.3515 0.2301 -2.2923
O -2.4240 -0.9231 -1.0081
C 2.5738 0.3054 -0.9872
C -1.3674 -1.3134 -1.4318
H 0.7369 -1.4041 -1.5020
C -0.4055 0.1803 1.8118
F -1.4244 2.8986 1.6684
F 2.8963 -0.9288 -0.5701
H -1.0551 0.5438 2.6074
C -0.6494 1.0092 0.5478
H 0.6269 0.3169 2.1361
C 0.1952 0.4685 -0.6004
H -0.4358 -1.8902 2.4171
O 1.5325 0.8095 -0.2893
C -0.4549 2.4894 0.8349
O -1.2485 -2.0877 -2.5171
H 1.0674 -1.9170 0.6713
N 0.0923 -1.8287 0.4197
H -1.6864 0.8990 0.2312
C -0.6792 -1.2930 1.5407
SMILES: O=C(O)[C@@H]1NCC[C@@H](C(F)(F)F)[C@@]1(F)OC(F)(F)F

27
C8H8F7NO3
F 1.4853 -3.0683 -1.0770
F 1.5384 0.9444 -0.0924
H -1.6856 0.6510 0.3516
H 1.6762 -1.1576 1.5807
C -0.6878 0.9502 0.6683
C 0.3295 0.3713 -0.3484
C 1.6153 -1.7326 -1.0535
C 0.7052 -1.5302 1.2554
H -1.2004 3.9762 -0.2523
H 0.3474 0.9722 2.4010
F -2.1707 0.6815 -1.8147
F -0.9526 1.1006 -3.5370
O 0.0657 3.0971 1.4356
C -0.9974 0.4330 -2.4029
H -1.3562 -1.3557 1.8624
C 0.4834 -1.1458 -0.2122
O -1.3404 3.0216 -0.3097
F 2.8171 -1.4661 -0.5391
O 0.0646 0.8243 -1.6735
H -0.4344 -1.6134 -0.5683
N -0.4696 0.5084 2.0229
H 0.7215 -2.6169 1.3353
C -0.5970 2.4688 0.6577
F 1.6266 -1.3158 -2.3157
F -0.9953 -0.8724 -2.6862
H -0.2057 -1.1890 3.1777
C -0.3830 -0.9368 2.1342
SMILES: O=C(O)[C@@H]1NCC[C@H](C(F)(F)F)[C@@]1(F)OC(F)(F)F